**Conformers (calculated, isolated molecules, atoms numbered as in the SMILES, hydrogens last, ±0.1 kcal/mol)**

**O=C(O)O/C(=N\c1nnsc1F)c1snnc1NO**

conformer: shape | energy above the lowest (kcal/mol)
1: O1-C2-O3-H20 2°; O1-C2-O4-C5 -9°; C2-O4-C5-N6 -64°; C5-N6-C7-N8 -8°; O4-C5-C13-S14 -2°; hydrogen bond N18-H···N6 2.16 Å | 0.00
2: O1-C2-O3-H20 -2°; O1-C2-O4-C5 10°; C2-O4-C5-N6 62°; C5-N6-C7-N8 7°; O4-C5-C13-S14 4°; hydrogen bond N18-H···N6 2.16 Å | 0.04
3: O1-C2-O3-H20 2°; O1-C2-O4-C5 -9°; C2-O4-C5-N6 -60°; C5-N6-C7-N8 -13°; O4-C5-C13-S14 0°; hydrogen bond O19-H···N6 1.99 Å | 0.23
4: O1-C2-O3-H20 1°; O1-C2-O4-C5 1°; C2-O4-C5-N6 -96°; C5-N6-C7-N8 20°; O4-C5-C13-S14 -171° | 1.32
5: O1-C2-O3-H20 -3°; O1-C2-O4-C5 0°; C2-O4-C5-N6 68°; C5-N6-C7-N8 8°; O4-C5-C13-S14 -173° | 1.87

**COC(=O)[C@]1(CN)[C@@H](C=O)CN(CCO)C[C@@]1(O)F**

1: C1-O2-C3-O4 -2°; O2-C3-C5-C6 -171°; C3-C5-C6-N7 61°; C5-C6-N7-H25 -85°; C5-C8-C9-O10 -98°; C3 on C5 axial; C6 on C5 equatorial; C9 on C8 axial; C13 on N12 equatorial; O18 on C17 equatorial; F19 on C17 axial; hydrogen bond N7-H···O4 2.28 Å; hydrogen bond O18-H···N7 1.86 Å | 0.00
2: C1-O2-C3-O4 -1°; O2-C3-C5-C6 29°; C3-C5-C6-N7 58°; C5-C6-N7-H25 -85°; C5-C8-C9-O10 -86°; C3 on C5 axial; C6 on C5 equatorial; C9 on C8 axial; C13 on N12 equatorial; O18 on C17 equatorial; F19 on C17 axial; hydrogen bond O18-H···N7 1.88 Å | 0.17
3: C1-O2-C3-O4 -1°; O2-C3-C5-C6 17°; C3-C5-C6-N7 61°; C5-C6-N7-H25 -86°; C5-C8-C9-O10 -115°; C3 on C5 axial; C6 on C5 equatorial; C9 on C8 axial; C13 on N12 axial; O18 on C17 equatorial; F19 on C17 axial; hydrogen bond O18-H···N7 1.87 Å | 3.22
4: C1-O2-C3-O4 -2°; O2-C3-C5-C6 -52°; C3-C5-C6-N7 -56°; C5-C6-N7-H25 -84°; C5-C8-C9-O10 -85°; C3 on C5 axial; C6 on C5 equatorial; C9 on C8 axial; C13 on N12 equatorial; O18 on C17 equatorial; F19 on C17 axial | 4.25
5: C1-O2-C3-O4 -1°; O2-C3-C5-C6 77°; C3-C5-C6-N7 -81°; C5-C6-N7-H25 69°; C5-C8-C9-O10 164°; C3 on C5 axial; C6 on C5 equatorial; C9 on C8 axial; C13 on N12 equatorial; O18 on C17 equatorial; F19 on C17 axial; hydrogen bond O18-H···O4 1.91 Å | 5.52

**C#Cc1c(CCO)ccc(C(C)=O)c1Oc1ccnnn1**

1: C3-C4-C5-C6 81°; C4-C5-C6-O7 63°; C5-C6-O7-H27 -72°; C9-C10-C11-C12 157°; C10-C14-O15-C16 112° | 0.00
2: C3-C4-C5-C6 -81°; C4-C5-C6-O7 -63°; C5-C6-O7-H27 74°; C9-C10-C11-C12 8°; C10-C14-O15-C16 -82° | 0.25
3: C3-C4-C5-C6 -81°; C4-C5-C6-O7 -63°; C5-C6-O7-H27 66°; C9-C10-C11-C12 21°; C10-C14-O15-C16 65° | 0.72
4: C3-C4-C5-C6 -81°; C4-C5-C6-O7 177°; C5-C6-O7-H27 68°; C9-C10-C11-C12 -157°; C10-C14-O15-C16 -113° | 1.31
5: C3-C4-C5-C6 -82°; C4-C5-C6-O7 177°; C5-C6-O7-H27 66°; C9-C10-C11-C12 157°; C10-C14-O15-C16 113° | 1.43

**CO[C@@H]1CC[C@H](CCc2ncnn2C=O)CC1**

1: C1-O2-C3-C4 -175°; C5-C6-C7-C8 -72°; C6-C7-C8-C9 69°; C7-C8-C9-N10 62°; N12-N13-C14-O15 175°; O2 on C3 axial; C7 on C6 equatorial | 0.00
2: C1-O2-C3-C4 -69°; C5-C6-C7-C8 63°; C6-C7-C8-C9 175°; C7-C8-C9-N10 -1°; N12-N13-C14-O15 -180°; O2 on C3 axial; C7 on C6 equatorial | 0.10
3: C1-O2-C3-C4 -176°; C5-C6-C7-C8 -81°; C6-C7-C8-C9 55°; C7-C8-C9-N10 -108°; N12-N13-C14-O15 -178°; O2 on C3 axial; C7 on C6 equatorial | 0.67
4: C1-O2-C3-C4 -68°; C5-C6-C7-C8 81°; C6-C7-C8-C9 -69°; C7-C8-C9-N10 -72°; N12-N13-C14-O15 176°; O2 on C3 axial; C7 on C6 equatorial | 1.02
5: C1-O2-C3-C4 -69°; C5-C6-C7-C8 61°; C6-C7-C8-C9 176°; C7-C8-C9-N10 99°; N12-N13-C14-O15 -1°; O2 on C3 axial; C7 on C6 equatorial | 4.39

**N#CCCC[C@H](Br)Cc1ccccc1**

1: C2-C3-C4-C5 -53°; C3-C4-C5-C6 -51°; C4-C5-C6-Br7 -58°; C5-C6-C8-C9 -64°; C6-C8-C9-C10 -71° | 0.00
2: C2-C3-C4-C5 -67°; C3-C4-C5-C6 173°; C4-C5-C6-Br7 60°; C5-C6-C8-C9 -64°; C6-C8-C9-C10 94° | 0.24
3: C2-C3-C4-C5 61°; C3-C4-C5-C6 -177°; C4-C5-C6-Br7 -64°; C5-C6-C8-C9 -64°; C6-C8-C9-C10 -74° | 0.33
4: C2-C3-C4-C5 -172°; C3-C4-C5-C6 -56°; C4-C5-C6-Br7 -58°; C5-C6-C8-C9 -66°; C6-C8-C9-C10 -75° | 1.02
5: C2-C3-C4-C5 -177°; C3-C4-C5-C6 -176°; C4-C5-C6-Br7 67°; C5-C6-C8-C9 -59°; C6-C8-C9-C10 -66° | 1.10

**[N-]=[N+]=N/C=C/CCO**

1: N2-N3-C4-C5 -179°; C4-C5-C6-C7 109°; C5-C6-C7-O8 -64°; C6-C7-O8-H15 54° | 0.00
2: N2-N3-C4-C5 -180°; C4-C5-C6-C7 122°; C5-C6-C7-O8 63°; C6-C7-O8-H15 -175° | 1.12
3: N2-N3-C4-C5 180°; C4-C5-C6-C7 -117°; C5-C6-C7-O8 -177°; C6-C7-O8-H15 -179° | 1.20
4: N2-N3-C4-C5 179°; C4-C5-C6-C7 -114°; C5-C6-C7-O8 -61°; C6-C7-O8-H15 74° | 1.33
5: N2-N3-C4-C5 179°; C4-C5-C6-C7 -117°; C5-C6-C7-O8 -174°; C6-C7-O8-H15 -67° | 1.43